**Computed proton affinities (gas phase, 298.15 K, machine-learned potential, ±0.02 eV)**

**C=CC=CC(C=O)NC(C)=O**

ion formed	atom	proton affinity (eV)
C=CC=CC(C=O)NC(C)=[OH+]	O	9.365

**C#CC1CCN(C)CC1**

ion formed	atom	proton affinity (eV)
C#CC1CC[NH+](C)CC1	N	10.014

**C=C(C)PCCO**

ion formed	atom	proton affinity (eV)
C=C(C)[PH2+]CCO	P	9.632
C=C(C)PCC[OH2+]	O	8.525

**CSN1CCC(O)CC1**

ion formed	atom	proton affinity (eV)
CS[NH+]1CCC(O)CC1	N	9.698
C[SH+]N1CCC(O)CC1	S	8.977

**CC(=O)NC(Cl)Oc1c(SC(O)OC(F)(F)F)oc(O)c1N(C)C**

ion formed	atom	proton affinity (eV)
CC(=O)NC(Cl)Oc1c(SC(O)OC(F)(F)F)oc(O)c1[NH+](C)C	N	10.208
CC(=O)NC(Cl)Oc1c([SH+]C(O)OC(F)(F)F)oc(O)c1N(C)C	S	8.730

**c1ccc(CCOc2ccccc2)cc1**

ion formed	atom	proton affinity (eV)
c1ccc(CC[OH+]c2ccccc2)cc1	O	8.672

**COCC(=O)CS**

ion formed	atom	proton affinity (eV)
COCC(=[OH+])CS	O	8.757
C[OH+]CC(=O)CS	O	8.577
COCC(=O)C[SH2+]	S	8.417

**NCC1CC(C(N)=O)CO1**

ion formed	atom	proton affinity (eV)
NC(=O)C1COC(C[NH3+])C1	N	10.314

**CSc1ccc(O)s1**

ion formed	atom	proton affinity (eV)
C[SH+]c1ccc(O)s1	S	8.703
CSc1ccc([OH2+])s1	O	7.482

**C#CCC(=O)OC[N+](=O)[O-]**

ion formed	atom	proton affinity (eV)
C#CCC(=[OH+])OC[N+](=O)[O-]	O	8.117
C#CCC(=O)[OH+]C[N+](=O)[O-]	O	7.375

**CC(=Cc1ccncc1)c1cccs1**

ion formed	atom	proton affinity (eV)
CC(=Cc1cc[nH+]cc1)c1cccs1	N	10.053

**CC(C)(C)N(c1cccnn1)C(O)c1cnno1**

ion formed	atom	proton affinity (eV)
CC(C)(C)N(c1cccn[nH+]1)C(O)c1cnno1	N	9.738
CC(C)(C)N(c1ccc[nH+]n1)C(O)c1cnno1	N	9.702
CC(C)(C)[NH+](c1cccnn1)C(O)c1cnno1	N	9.365
CC(C)(C)N(c1cccnn1)C(O)c1c[nH+]no1	N	8.842